# Enthalpies of isomers (calculated, gas phase, 298.15 K, machine-learned potential, ±1.4 kJ/mol)

## C4H11NOS

| isomer | relative enthalpy (kJ/mol) |
| --- | --- |
| C[N+](C)([O-])CCS | 260.5 |
| CN(C)C[S@](C)=O | 144.9 |
| CN(C)CSCO | 82.7 |
| COC[C@H](N)CS | 75.1 |
| CSC[C@H](O)CN | 34.6 |
| CCC[C@](N)(O)S | 0.0 |

## C10H19BFNO2S

| isomer | relative enthalpy (kJ/mol) |
| --- | --- |
| C=C[C@H]1CS[C@H](CB(O)O)C[C@H](F)[C@H]1NC | 5.8 |
| C=C[C@H]1CS[C@H](CB(O)O)C[C@H](F)[C@@H]1NC | 3.6 |
| C=C[C@H]1CS[C@@H](CB(O)O)C[C@H](F)[C@@H]1NC | 1.0 |
| C=C[C@H]1CS[C@H](CB(O)O)C[C@@H](F)[C@@H]1NC | 0.0 |

## C6H12O3

| isomer | relative enthalpy (kJ/mol) |
| --- | --- |
| CC(C)CCC(=O)OO | 237.6 |
| COC[C@H](CC=O)OC | 197.3 |
| COC[C@H](CO)CC=O | 153.3 |
| COCCCC(=O)OC | 86.9 |
| COCCCOC(C)=O | 77.2 |
| COC(=O)CCCCO | 51.1 |
| CCC[C@H](OC)C(=O)O | 48.6 |
| COCCCCC(=O)O | 45.7 |
| CC(=O)OCCCCO | 39.3 |
| O=C(O)CCCCCO | 8.7 |
| CC(C)[C@H](CO)C(=O)O | 1.1 |
| CCC[C@H](CO)C(=O)O | 0.0 |